Isomers, calculated (isolated molecules, 298.15 K, from a machine-learned potential, ±0.014 eV):

**C17H19N3O2S**

isomer	ΔH relative to the lowest isomer listed (eV)
CO[C@@]1(NC(=O)c2ccc3ccncc3c2)CN[C@@H]2CCS[C@H]21	0.553
CO[C@@]1(NC(=O)c2ccc3ccncc3c2)CN[C@H]2CCS[C@@H]21	0.404
CO[C@@]1(NC(=O)c2ccc3ccncc3c2)CN[C@H]2CCS[C@H]21	0.155
CO[C@@]1(NC(=O)c2ccc3ccncc3c2)CN[C@@H]2CCS[C@@H]21	0.000

**C15H23N3O2**

isomer	ΔH relative to the lowest isomer listed (eV)
CCOc1nnccc1N[C@@]12CCCCC[C@H]1CCO2	0.051
CCOc1nnccc1N[C@@]12CCCCC[C@@H]1CCO2	0.000